Reaction thermochemistry (computed, isolated molecules, 298.15 K, machine-learned potential, ±0.7 kcal/mol)

reaction	heat of reaction (kcal/mol)	Gibbs energy of reaction (kcal/mol)
COC(C)(O)S(C)=O ⇌ C=C(OC)S(C)=O + O (water)	19.7	8.0
COC(C)(O)[N+](=O)[O-] + ClCl (chlorine) ⇌ CC(O)(OCCl)[N+](=O)[O-] + Cl (hydrogen chloride)	-28.8	-27.8
COC(C)(O)[Si](C)(C)C + ClCl (chlorine) ⇌ COC(O)(CCl)[Si](C)(C)C + Cl (hydrogen chloride)	-27.7	-26.7
COC(C)(O)c1ccc(C#N)cc1 + O[N+](=O)[O-] (nitric acid) ⇌ COC(C)(O)c1ccc(C#N)cc1[N+](=O)[O-] + O (water)	-23.1	-20.7
COC(C)(O)c1ccc(C(F)(F)F)cc1 + ClCl (chlorine) ⇌ COC(C)(O)c1ccc(C(F)(F)F)c(Cl)c1 + Cl (hydrogen chloride)	-26.2	-25.3
COC(C)(O)c1ccc(C)cc1 + O[N+](=O)[O-] (nitric acid) ⇌ COC(C)(O)c1ccc(C)cc1[N+](=O)[O-] + O (water)	-26.3	-24.2
COC(C)(O)c1ccccc1 + O[N+](=O)[O-] (nitric acid) ⇌ COC(C)(O)c1ccc([N+](=O)[O-])cc1 + O (water)	-30.8	-29.4
COC(C)(O)c1cccs1 + C (methane) ⇌ COC(C)O + Cc1cccs1 (2-methylthiophene)	5.0	2.0